Geometry, computed (gas phase, Å, at the energy minimum):

C=Cc1cc(S)cc(S(C)(=O)=O)c1, C9H10O2S2

Rotational constants (GHz): 0.716, 0.486, 0.310

23
C=Cc1cc(S)cc(S(C)(=O)=O)c1 C9H10O2S2
H 1.159 -2.515 1.900
H 2.264 -2.070 0.558
C -1.556 0.866 1.276
H -3.077 0.181 2.895
H 0.945 -0.148 -1.510
H 0.337 3.595 -0.979
H -1.182 2.887 0.660
H 1.683 3.289 -2.951
C -1.256 -0.475 1.059
S -2.689 1.402 2.513
C 0.549 2.590 -1.326
C -0.042 1.512 -0.522
H -1.720 -1.265 1.633
C 1.292 2.432 -2.425
C 1.460 -2.726 0.878
H 1.522 1.458 -2.832
O -1.005 -3.297 0.320
C 0.259 0.163 -0.736
H 1.750 -3.770 0.772
O 0.527 -2.655 -1.539
C -0.347 -0.798 0.056
S 0.070 -2.499 -0.190
C -0.943 1.844 0.490

CP(C)c1cccc(Cl)c1, C8H10ClP

Rotational constants (GHz): 1.611, 0.589, 0.486

20
CP(C)c1cccc(Cl)c1 C8H10ClP
H 1.774 3.464 -0.958
H -0.901 -2.727 2.137
C 1.002 0.238 -0.240
C 1.168 2.613 -0.685
C -0.365 0.370 0.020
H 1.495 -0.722 -0.175
Cl 3.442 1.174 -0.907
H 0.061 -2.387 -0.960
C -0.189 2.745 -0.428
C -0.951 1.633 -0.077
H -0.653 3.718 -0.500
P -1.434 -1.048 0.483
C 1.748 1.353 -0.587
H -2.008 1.741 0.123
H -0.436 -1.120 2.696
H -1.405 -1.856 -1.807
H 0.595 -1.988 1.541
H -1.491 -3.184 -0.648
C -1.013 -2.228 -0.862
C -0.436 -1.789 1.837

NC(=O)NC(=O)NB(O)O, C2H6BN3O4

Rotational constants (GHz): 3.903, 0.618, 0.534

16
NC(=O)NC(=O)NB(O)O C2H6BN3O4
C 2.060 -1.181 0.971
B -2.134 0.738 -0.928
C 0.051 -0.010 0.013
O 2.482 -2.264 1.316
H -3.919 0.973 -1.629
H -1.532 -1.227 -0.395
H 3.654 -0.048 1.415
N 2.730 -0.019 1.032
O -3.353 0.269 -1.311
H 2.287 0.834 0.734
O -1.799 2.041 -1.005
H -0.894 2.162 -0.682
H 0.313 -2.013 0.427
O 0.522 1.125 0.016
N -1.216 -0.273 -0.427
N 0.749 -1.108 0.450